Conformers (computed, isolated molecules, atoms numbered as in the SMILES, hydrogens last, from a machine-learned potential, ±0.1 kcal/mol)

C(=C/[C@@]12CCCC[C@H]1CCCC2)/[C@H]1CCCCN1

conformer	shape	energy above the lowest (kcal/mol)
1	C1-C2-C3-C4 33°; C2-C1-C13-C14 97°; C2 on C3 axial; C12 on C3 equatorial; C9 on C8 equatorial; C2 on C3 axial; C4 on C3 equatorial; C7 on C8 equatorial; C1 on C13 equatorial	0.00
2	C1-C2-C3-C4 88°; C2-C1-C13-C14 171°; C2 on C3 axial; C12 on C3 equatorial; C9 on C8 equatorial; C2 on C3 axial; C4 on C3 equatorial; C7 on C8 equatorial; C1 on C13 equatorial	0.41
3	C1-C2-C3-C4 63°; C2-C1-C13-C14 108°	3.55
4	C1-C2-C3-C4 -127°; C2-C1-C13-C14 130°; C2 on C3 axial; C12 on C3 equatorial; C9 on C8 equatorial; C2 on C3 axial; C4 on C3 equatorial; C7 on C8 equatorial; C1 on C13 equatorial	3.87

C(=C/[C@@]12CCCC[C@@H]1CCCC2)/[C@H]1CCCCN1

conformer	shape	energy above the lowest (kcal/mol)
1	C1-C2-C3-C4 51°; C2-C1-C13-C14 142°; C2 on C3 axial; C12 on C3 equatorial; C9 on C8 axial; C2 on C3 equatorial; C4 on C3 axial; C7 on C8 equatorial; C1 on C13 axial	0.00
2	C1-C2-C3-C4 -164°; C2-C1-C13-C14 -50°; C2 on C3 axial; C12 on C3 equatorial; C9 on C8 axial; C2 on C3 equatorial; C4 on C3 axial; C7 on C8 equatorial; C1 on C13 equatorial	3.27
3	C1-C2-C3-C4 52°; C2-C1-C13-C14 139°	3.62
4	C1-C2-C3-C4 -146°; C2-C1-C13-C14 142°	4.91
5	C1-C2-C3-C4 -178°; C2-C1-C13-C14 114°	5.13

C(=C\[C@@]12CCCC[C@@H]1CCCC2)/[C@H]1CCCCN1

conformer	shape	energy above the lowest (kcal/mol)
1	C1-C2-C3-C4 -134°; C2-C1-C13-C14 118°	0.00
2	C1-C2-C3-C4 -130°; C2-C1-C13-C14 -110°	0.66
3	C1-C2-C3-C4 128°; C2-C1-C13-C14 -108°	1.65
4	C1-C2-C3-C4 21°; C2-C1-C13-C14 123°	1.71
5	C1-C2-C3-C4 -141°; C2-C1-C13-C14 -112°	2.89

C(=C/[C@]12CCCCC[C@H]1CCCOC2)/n1nnc2c1CCNC2

conformer	shape	energy above the lowest (kcal/mol)
1	C1-C2-C3-C4 -79°; C2-C1-N15-N16 63°	0.00
2	C1-C2-C3-C4 -34°; C2-C1-N15-N16 -60°	1.15
3	C1-C2-C3-C4 -176°; C2-C1-N15-N16 8°	1.53
4	C1-C2-C3-C4 54°; C2-C1-N15-N16 18°	2.11

C(=C/[C@]12CCCCC[C@@H]1CCCOC2)/n1nnc2c1CCNC2

conformer	shape	energy above the lowest (kcal/mol)
1	C1-C2-C3-C4 -31°; C2-C1-N15-N16 -56°	0.00
2	C1-C2-C3-C4 -33°; C2-C1-N15-N16 -65°	0.64
3	C1-C2-C3-C4 -53°; C2-C1-N15-N16 0°	1.87
4	C1-C2-C3-C4 -70°; C2-C1-N15-N16 9°	3.68

C(=C/[C@]12CCCN[C@@H]1NCOC2)/[C@H]1CCOCO1

conformer	shape	energy above the lowest (kcal/mol)
1	C1-C2-C3-C4 -107°; C2-C1-C13-C14 89°	0.00
2	C1-C2-C3-C4 -105°; C2-C1-C13-C14 76°	0.76
3	C1-C2-C3-C4 -40°; C2-C1-C13-C14 -178°; C2 on C3 axial; C12 on C3 equatorial; N9 on C8 equatorial; C2 on C3 axial; C4 on C3 equatorial; N7 on C8 equatorial; C1 on C13 axial	1.12
4	C1-C2-C3-C4 -130°; C2-C1-C13-C14 134°	1.71
5	C1-C2-C3-C4 -66°; C2-C1-C13-C14 -118°	2.40